**Calculated geometry (isolated molecules, Å, at the energy minimum)**

52
C14H28F2N4O2S2
C 1.49 -1.31 -2.72
C 0.21 1.75 1.52
C 1.53 -1.16 -1.20
H 1.46 -2.16 -0.77
H -2.86 -2.57 0.50
O 3.62 -3.03 -0.21
C -2.25 -1.67 0.36
C -2.63 3.20 0.96
H -0.37 -2.73 0.37
H -4.61 0.60 0.78
H 5.69 -1.39 -2.12
H -2.24 -1.48 -0.71
N -2.87 1.89 1.52
H 3.06 1.44 -3.81
H -2.58 3.13 -0.12
H 0.62 0.74 -0.79
H -1.72 3.70 1.33
H -1.99 1.02 -0.11
H -3.29 0.92 3.33
H 2.26 -2.00 -3.05
H -0.77 0.23 2.58
S 4.19 -1.75 -0.52
H -3.04 -0.75 2.11
H -4.85 -1.01 0.56
H -2.14 2.25 3.51
N 4.82 -1.89 -2.04
H -3.85 2.58 3.21
H 4.92 -2.87 -2.27
H 0.14 2.35 0.61
C -2.93 -0.50 1.04
C 0.36 -0.32 -0.67
S 3.38 0.95 -1.53
H 0.95 -0.84 1.32
H 2.73 -0.26 0.36
F 1.52 1.41 1.68
C 0.02 -0.64 0.79
H -3.48 3.85 1.21
N 1.66 -0.07 -3.47
C 2.96 0.50 -3.26
H 3.71 -0.20 -3.62
H -0.51 -0.49 -1.31
N -4.21 -0.24 0.39
C -2.09 0.79 0.96
H 0.52 -1.74 -3.00
H 0.94 0.60 -3.22
C -0.85 -1.90 0.90
C -3.02 1.91 2.97
F -0.08 2.57 2.56
C -0.68 0.52 1.53
H -0.90 -2.20 1.95
C 2.85 -0.56 -0.69
O 5.16 -1.16 0.33

Structure: CN(C)[C@H]1[C@H](C(F)F)[C@H](C[C@H]2CNCS[C@@H]2S(N)(=O)=O)CC[C@@H]1N

52
C14H28F2N4O2S2
C 1.16 -2.09 -4.50
H -1.22 -1.16 3.25
H -1.70 -0.59 -3.70
C -0.90 -0.25 0.27
H 1.48 -1.23 -0.90
C -0.86 -1.26 -3.50
H 2.35 1.92 2.82
S 2.25 -1.73 -3.06
H 1.82 -2.02 -5.36
C 2.11 2.31 1.82
C 0.54 3.90 2.68
O 0.09 -4.08 -2.31
H 0.29 0.38 4.73
H -1.22 2.28 1.98
H -2.14 -0.13 -1.49
F -1.05 2.07 -1.83
H -2.17 0.31 3.34
C -1.19 2.23 -0.48
O -0.10 -3.30 0.04
H 2.06 -4.48 0.01
H 0.35 -0.27 -4.80
F -2.53 2.12 -0.23
H -2.33 -1.51 1.25
H -2.83 0.17 1.12
N 0.04 -1.22 -4.65
H 1.21 4.72 2.42
C -0.24 -0.84 -2.16
C -1.42 -0.21 2.74
C -0.40 1.21 0.30
H 2.27 1.51 1.09
N 0.75 2.81 1.73
C -0.28 1.77 1.74
S 0.62 -3.35 -1.20
C -1.34 -0.76 -1.10
N 2.12 -3.88 -0.80
C -1.98 -0.48 1.33
H -0.48 4.26 2.59
H 0.17 0.16 -2.31
H -1.77 -1.75 -0.96
H 2.61 -4.30 -1.57
H 2.80 3.12 1.59
H -0.88 3.24 -0.24
H 0.81 -3.12 -4.40
H 0.60 1.25 -0.13
H 0.71 0.01 2.46
C 0.98 -1.68 -1.76
H -1.26 -2.28 -3.43
H 0.73 3.61 3.72
H -0.61 1.69 4.44
N 0.18 1.16 4.09
C -0.14 0.64 2.76
H -0.05 -0.87 0.58

Structure: CN(C)[C@H]1[C@H](C(F)F)[C@H](C[C@@H]2CNCS[C@@H]2S(N)(=O)=O)CC[C@@H]1N

52
C14H28F2N4O2S2
O -1.23 -3.65 -2.18
H 2.78 2.71 2.64
S 0.43 -0.55 -4.36
H -1.52 -1.10 3.97
C 2.40 0.08 3.39
H -1.34 0.90 -5.13
H 2.90 0.12 4.36
H 0.16 2.13 2.01
C -1.73 -0.34 0.83
O -0.50 -3.75 -4.57
C 1.90 0.93 0.38
H -2.95 0.13 2.56
H 1.89 -0.88 3.32
C -1.89 0.65 -2.55
H -0.18 1.77 -2.60
N -0.96 1.56 -3.21
N 1.12 -3.15 -2.80
H 0.71 -0.28 -1.63
C -0.88 -1.42 -3.47
H 1.26 -3.47 -1.86
H 3.18 0.11 2.62
H -2.73 0.50 -3.23
H -2.29 1.14 -1.67
H 1.73 -3.58 -3.48
C -0.19 -0.65 -1.14
H -2.32 1.53 1.71
N -0.66 -0.72 3.60
H -1.53 -1.37 1.15
C -0.51 0.20 0.10
C 2.09 2.46 3.46
H 0.99 -0.72 1.34
H 0.21 1.74 -4.93
H -1.75 -1.50 -4.13
F 2.60 0.02 -0.36
C 0.36 1.10 2.32
N 1.44 1.17 3.33
F 1.53 1.93 -0.48
H -0.04 -0.61 4.39
H 0.04 -1.66 -0.79
H -2.13 -1.33 -1.77
H 2.66 2.48 4.38
H -2.59 -0.37 0.16
C -2.07 0.52 2.04
C -1.31 -0.73 -2.17
H -1.15 1.34 3.79
H -0.74 1.23 -0.22
H 2.61 1.37 1.08
C -0.49 1.04 -4.46
C 0.69 0.30 1.05
C -0.91 0.60 3.02
H 1.33 3.25 3.51
S -0.44 -3.15 -3.27

Structure: CN(C)[C@H]1[C@H](C(F)F)[C@@H](C[C@H]2CNCS[C@H]2S(N)(=O)=O)CC[C@H]1N